# Conformers of CC(=O)N[C@@H]1CNC[C@H]1Cl (calculated, gas phase, atoms numbered as in the SMILES, hydrogens last, from a machine-learned potential, ±0.1 kcal/mol)

{"conformer": "1", "shape": "C1-C2-N4-C5 -179°; C2-N4-C5-C6 -170°", "relative_energy_kcal_per_mol": 0.00}
{"conformer": "2", "shape": "C1-C2-N4-C5 -176°; C2-N4-C5-C6 -172°", "relative_energy_kcal_per_mol": 0.21}
{"conformer": "3", "shape": "C1-C2-N4-C5 180°; C2-N4-C5-C6 67°", "relative_energy_kcal_per_mol": 0.39}
{"conformer": "4", "shape": "C1-C2-N4-C5 178°; C2-N4-C5-C6 66°", "relative_energy_kcal_per_mol": 1.50}
{"conformer": "5", "shape": "C1-C2-N4-C5 -171°; C2-N4-C5-C6 -66°", "relative_energy_kcal_per_mol": 2.20}